Bonds broken and formed (calculated, gas phase, 298.15 K, bond dissociation enthalpies in kcal/mol, from a machine-learned potential, ±0.5 kcal/mol)

C=CC=C(C=O)SC + O (water) → C=CO (vinyl alcohol) + C=C(C=O)SC: ΔH 15.3 kcal/mol
  broken: C-C in C=CC=C(C=O)SC 117.6, O-H in O (water) 118.6
  formed: C-O in C=CO (vinyl alcohol) 109.7, C-H in C=C(C=O)SC 111.2